Computed isomers of C15H19BrN4O2 (isolated molecules, 298.15 K, ±4 kJ/mol)

| isomer | enthalpy above the lowest of these (kJ/mol) |
| --- | --- |
| O=C(Nc1cc(O)c(Br)nn1)[C@@H]1C[C@@H]2CN[C@H]3CCCC[C@@]231 | 0.0 |
| N[C@@H](C#Cc1nc(Br)nc(CO)c1O)/C=N/C1CCCCC1 | 127.0 |
| C=C[C@@H](CCCc1cnoc1O)[C@@H](C)c1cc(Br)nnc1N | 165.2 |